**Computed geometry (gas phase, Å, at the energy minimum)**

C#CC/C(O)=C\C(F)(F)F, C6H5F3O

Rotational constants (GHz): 2.815, 0.729, 0.654

15
C6H5F3O
C 1.9393 2.4329 -1.0004
C 1.5259 1.4031 -0.5300
C 0.9569 0.1488 -0.0425
C -0.4598 -0.0499 -0.5395
O -0.7729 0.5173 -1.7226
C -1.3810 -0.7893 0.0839
C -1.1217 -1.4924 1.3645
F -0.0071 -2.2484 1.3376
F -2.1378 -2.3033 1.6693
F -0.9648 -0.6554 2.4086
H 2.3273 3.3439 -1.3845
H 1.5696 -0.6825 -0.3961
H 0.9788 0.1242 1.0442
H -0.0881 1.1579 -1.9516
H -2.3646 -0.9068 -0.3409

CC(=O)NCO[C@H](c1ccccc1)c1nonc1OC1(F)CC1, C15H16FN3O4

Rotational constants (GHz): 0.312, 0.217, 0.172

39
C15H16FN3O4
C -2.1545 3.4516 0.1212
C -1.5181 2.3525 -0.6905
O -2.0313 1.2529 -0.8121
N -0.3464 2.6840 -1.3043
C 0.3687 1.7774 -2.1632
O 1.4470 1.1352 -1.5210
C 1.0573 0.2099 -0.5250
C 2.2935 -0.3000 0.1755
C 3.4893 -0.4595 -0.5197
C 4.6053 -0.9692 0.1327
C 4.5304 -1.3313 1.4742
C 3.3343 -1.1799 2.1656
C 2.2179 -0.6627 1.5172
C 0.2682 -0.9340 -1.0988
N 0.4521 -1.4489 -2.2766
O -0.4742 -2.4547 -2.3992
N -1.2457 -2.5673 -1.2634
C -0.7970 -1.6397 -0.4746
O -1.2472 -1.3506 0.7564
C -2.5052 -1.8421 1.0777
F -2.4364 -3.1331 1.4806
C -3.6985 -1.3935 0.3405
C -3.4283 -0.9380 1.7826
H -2.9009 3.9489 -0.4967
H -1.4350 4.1933 0.4615
H -2.6603 3.0105 0.9744
H 0.0635 3.5777 -1.1025
H -0.3490 1.0571 -2.5512
H 0.8187 2.3354 -2.9782
H 0.4129 0.6952 0.2143
H 3.5395 -0.1796 -1.5618
H 5.5339 -1.0876 -0.4077
H 5.4002 -1.7291 1.9773
H 3.2698 -1.4593 3.2077
H 1.2835 -0.5473 2.0521
H -3.5488 -0.6585 -0.4349
H -4.4728 -2.1278 0.1854
H -4.0279 -1.3712 2.5675
H -3.1087 0.0835 1.9168